**Computed reaction energies (isolated molecules, 298.15 K, ±2 kJ/mol)**

{"reaction": "CC=NCOC(C)=O + chlorine (ClCl) -> CC=NC(Cl)OC(C)=O + hydrogen chloride (Cl)", "type": "chlorination of a saturated carbon", "delta_h_kj_per_mol": -123, "gibbs_energy_of_reaction_kj_per_mol": -120}
{"reaction": "CC=NCOC(C)=O + chlorine (ClCl) -> CC=NCOC(=O)CCl + hydrogen chloride (Cl)", "type": "chlorination of a saturated carbon", "delta_h_kj_per_mol": -97, "gibbs_energy_of_reaction_kj_per_mol": -93}
{"reaction": "CC=NCOC(C)=O + water (O) -> acetic acid (CC(=O)O) + CC=NCO", "type": "hydrolysis of the C(=O)-O bond", "delta_h_kj_per_mol": 11, "gibbs_energy_of_reaction_kj_per_mol": 4}
{"reaction": "CC=NCOC(C)=O + methane (C) -> ethane (CC) + CC=NCOC=O", "type": "exchange of groups with methane", "delta_h_kj_per_mol": 42, "gibbs_energy_of_reaction_kj_per_mol": 41}
{"reaction": "CCC=NC + methane (C) -> ethane (CC) + CC=NC", "type": "exchange of groups with methane", "delta_h_kj_per_mol": 9, "gibbs_energy_of_reaction_kj_per_mol": 6}
{"reaction": "CCC=NC + methane (C) -> C=NC + propane (CCC)", "type": "exchange of groups with methane", "delta_h_kj_per_mol": 33, "gibbs_energy_of_reaction_kj_per_mol": 29}
{"reaction": "CCC=NC + chlorine (ClCl) -> CN=CCCCl + hydrogen chloride (Cl)", "type": "chlorination of a saturated carbon", "delta_h_kj_per_mol": -116, "gibbs_energy_of_reaction_kj_per_mol": -115}
{"reaction": "CCC=NC + hydrogen ([H][H]) -> CCCNC", "type": "hydrogenation of the C=N bond", "delta_h_kj_per_mol": -81, "gibbs_energy_of_reaction_kj_per_mol": -44}
{"reaction": "CCC=NCBr + chlorine (ClCl) -> CCC=NC(Cl)Br + hydrogen chloride (Cl)", "type": "chlorination of a saturated carbon", "delta_h_kj_per_mol": -118, "gibbs_energy_of_reaction_kj_per_mol": -115}
{"reaction": "CCC=NCBr + chlorine (ClCl) -> CC(Cl)C=NCBr + hydrogen chloride (Cl)", "type": "chlorination of a saturated carbon", "delta_h_kj_per_mol": -122, "gibbs_energy_of_reaction_kj_per_mol": -119}
{"reaction": "CCC=NCBr + methane (C) -> ethane (CC) + CC=NCBr", "type": "exchange of groups with methane", "delta_h_kj_per_mol": 11, "gibbs_energy_of_reaction_kj_per_mol": 8}
{"reaction": "CCC=NCBr + hydrogen ([H][H]) -> CCCNCBr", "type": "hydrogenation of the C=N bond", "delta_h_kj_per_mol": -109, "gibbs_energy_of_reaction_kj_per_mol": -72}